Relaxed molecules: computed positions (Å); atoms in the order of the SMILES, hydrogens last

Positions:
C1 -4.204 -1.879 2.244
O2 -3.772 -1.159 1.107
C3 -2.437 -1.163 0.847
C4 -1.484 -1.816 1.623
C5 -0.143 -1.745 1.258
C6 0.286 -1.034 0.137
C7 1.718 -0.995 -0.149
C8 2.390 -0.247 -1.031
O9 1.763 0.606 -1.906
C10 2.578 1.586 -2.477
S11 3.084 2.924 -1.337
C12 1.475 3.150 -0.580
O13 3.967 2.310 -0.316
C14 -0.697 -0.391 -0.636
C15 -2.033 -0.455 -0.286
H16 -3.956 -2.939 2.157
H17 -3.761 -1.477 3.158
H18 -5.281 -1.761 2.283
H19 -1.766 -2.375 2.502
H20 0.590 -2.255 1.870
H21 2.343 -1.634 0.461
H22 3.468 -0.268 -1.100
H23 3.521 1.173 -2.845
H24 2.023 2.045 -3.293
H25 0.765 3.485 -1.335
H26 1.155 2.212 -0.132
H27 1.602 3.916 0.181
H28 -0.409 0.153 -1.521
H29 -2.788 0.038 -0.882

Bonds of each atom but hydrogen, with their lengths:
C1: O2 1.413, H16 1.092, H17 1.092, H18 1.084
O2: C1 1.413, C3 1.360
C3: O2 1.360, C4 1.392, C15 1.396
C4: C3 1.392, C5 1.392, H19 1.079
C5: C4 1.392, C6 1.395, H20 1.083
C6: C5 1.395, C7 1.461, C14 1.406
C7: C6 1.461, C8 1.338, H21 1.082
C8: C7 1.338, O9 1.373, H22 1.080
O9: C8 1.373, C10 1.397
C10: O9 1.397, S11 1.829, H23 1.093, H24 1.088
S11: C10 1.829, C12 1.792, O13 1.483
C12: S11 1.792, H25 1.089, H26 1.088, H27 1.087
O13: S11 1.483
C14: C6 1.406, C15 1.383, H28 1.078
C15: C3 1.396, C14 1.383, H29 1.081

Double bonds: C7=C8, S11=O13
Aromatic bonds: C3:C4, C3:C15, C4:C5, C5:C6, C6:C14, C14:C15

SMILES: COc1ccc(/C=C\OC[S@@](C)=O)cc1


Positions:
C1 -1.308 -3.531 -3.753
C2 -1.171 -2.604 -2.995
C3 -0.972 -1.508 -2.056
C4 0.126 -1.794 -1.050
N5 0.518 -1.004 -0.139
C6 -0.128 0.296 -0.034
C7 0.400 1.096 1.158
C8 1.899 1.328 0.996
C9 0.130 0.329 2.448
C10 -0.330 2.436 1.190
H11 -1.437 -4.342 -4.426
H12 -0.732 -0.591 -2.600
H13 -1.904 -1.306 -1.521
H14 0.613 -2.763 -1.127
H15 0.042 0.869 -0.954
H16 -1.213 0.174 0.072
H17 2.108 1.890 0.083
H18 2.430 0.379 0.944
H19 2.288 1.900 1.840
H20 0.501 0.887 3.308
H21 0.622 -0.642 2.426
H22 -0.941 0.168 2.587
H23 -0.154 3.001 0.273
H24 0.017 3.040 2.028
H25 -1.406 2.294 1.301

Bonds of each atom but hydrogen, with their lengths:
C1: C2 1.205, H11 1.062
C2: C1 1.205, C3 1.457
C3: C2 1.457, C4 1.516, H12 1.093, H13 1.093
C4: C3 1.516, N5 1.268, H14 1.087
N5: C4 1.268, C6 1.455
C6: N5 1.455, C7 1.530, H15 1.097, H16 1.097
C7: C6 1.530, C8 1.525, C9 1.525, C10 1.526
C8: C7 1.525, H17 1.092, H18 1.089, H19 1.091
C9: C7 1.525, H20 1.090, H21 1.089, H22 1.092
C10: C7 1.526, H23 1.091, H24 1.090, H25 1.091

Double bond: C4=N5
Triple bond: C1#C2

SMILES: C#CC/C=N\CC(C)(C)C


Positions:
C1 -2.011 0.817 2.479
C2 -0.743 0.499 2.221
C3 -0.212 0.284 0.834
O4 0.823 1.228 0.550
C5 0.323 2.507 0.227
C6 -0.187 2.601 -1.182
C7 -0.042 1.642 -2.095
C8 -0.585 1.754 -3.473
Cl9 -1.896 0.542 -3.720
C10 0.373 -1.092 0.671
C11 -0.378 -2.108 0.087
C12 0.137 -3.394 -0.035
C13 1.418 -3.653 0.433
Cl14 2.072 -5.250 0.284
C15 2.187 -2.652 1.012
C16 1.660 -1.373 1.128
H17 -2.729 0.933 1.677
H18 -2.365 0.957 3.489
H19 -0.024 0.381 3.023
H20 -1.031 0.406 0.117
H21 1.149 3.205 0.371
H22 -0.471 2.799 0.924
H23 -0.710 3.516 -1.439
H24 0.472 0.723 -1.839
H25 -1.023 2.729 -3.660
H26 0.160 1.533 -4.231
H27 -1.371 -1.895 -0.284
H28 -0.440 -4.183 -0.493
H29 3.185 -2.876 1.359
H30 2.256 -0.582 1.563

Bonds of each atom but hydrogen, with their lengths:
C1: C2 1.332, H17 1.083, H18 1.079
C2: C1 1.332, C3 1.501, H19 1.084
C3: C2 1.501, O4 1.429, C10 1.504, H20 1.095
O4: C3 1.429, C5 1.411
C5: O4 1.411, C6 1.501, H21 1.091, H22 1.096
C6: C5 1.501, C7 1.332, H23 1.085
C7: C6 1.332, C8 1.485, H24 1.084
C8: C7 1.485, Cl9 1.802, H25 1.085, H26 1.086
Cl9: C8 1.802
C10: C3 1.504, C11 1.392, C16 1.394
C11: C10 1.392, C12 1.391, H27 1.081
C12: C11 1.391, C13 1.388, H28 1.079
C13: C12 1.388, Cl14 1.732, C15 1.389
Cl14: C13 1.732
C15: C13 1.389, C16 1.388, H29 1.080
C16: C10 1.394, C15 1.388, H30 1.082

Double bonds: C1=C2, C6=C7
Aromatic bonds: C10:C11, C10:C16, C11:C12, C12:C13, C13:C15, C15:C16

SMILES: C=C[C@@H](OC/C=C/CCl)c1ccc(Cl)cc1


Positions:
C1 4.377 -0.535 0.843
C2 3.914 -1.380 1.810
S3 2.210 -1.281 1.964
C4 2.092 -0.115 0.696
C5 0.814 0.430 0.287
C6 0.502 1.648 -0.277
C7 -0.898 1.664 -0.509
C8 -1.411 0.460 -0.078
C9 -2.782 -0.075 -0.078
C10 -3.713 0.311 -1.190
C11 -3.181 -1.090 -1.125
N12 -0.360 -0.274 0.411
C13 3.335 0.186 0.201
H14 5.421 -0.440 0.589
H15 4.477 -2.048 2.439
H16 1.203 2.441 -0.473
H17 -1.476 2.469 -0.928
H18 -3.238 -0.203 0.895
H19 -3.317 0.958 -1.958
H20 -4.750 0.473 -0.940
H21 -3.856 -1.879 -0.831
H22 -2.426 -1.369 -1.844
H23 -0.423 -1.231 0.706
H24 3.484 0.881 -0.611

Bonds of each atom but hydrogen, with their lengths:
C1: C2 1.365, C13 1.420, H14 1.079
C2: C1 1.365, S3 1.714, H15 1.076
S3: C2 1.714, C4 1.727
C4: S3 1.727, C5 1.448, C13 1.371
C5: C4 1.448, C6 1.378, N12 1.375
C6: C5 1.378, C7 1.419, H16 1.076
C7: C6 1.419, C8 1.378, H17 1.076
C8: C7 1.378, C9 1.472, N12 1.372
C9: C8 1.472, C10 1.501, C11 1.512, H18 1.082
C10: C9 1.501, C11 1.500, H19 1.079, H20 1.079
C11: C9 1.512, C10 1.500, H21 1.079, H22 1.079
N12: C5 1.375, C8 1.372, H23 1.003
C13: C1 1.420, C4 1.371, H24 1.079

Aromatic bonds: C1:C2, C1:C13, C2:S3, S3:C4, C4:C13, C5:C6, C5:N12, C6:C7, C7:C8, C8:N12

SMILES: c1csc(-c2ccc(C3CC3)[nH]2)c1


Positions:
C1 -2.445 2.672 0.078
C2 -1.492 1.774 -0.644
O3 -1.272 1.765 -1.821
O4 -0.878 0.932 0.246
C5 0.026 0.039 -0.271
C6 0.658 -0.825 0.529
C7 0.454 -0.902 2.009
C8 1.624 -1.781 -0.067
C9 1.884 -1.766 -1.554
O10 2.199 -2.573 0.656
H11 -3.171 2.072 0.621
H12 -2.945 3.315 -0.638
H13 -1.900 3.270 0.805
H14 0.162 0.105 -1.340
H15 -0.263 -0.160 2.345
H16 1.401 -0.750 2.525
H17 0.104 -1.895 2.287
H18 2.605 -2.545 -1.781
H19 0.966 -1.946 -2.113
H20 2.281 -0.802 -1.868

Bonds of each atom but hydrogen, with their lengths:
C1: C2 1.495, H11 1.087, H12 1.084, H13 1.088
C2: C1 1.495, O3 1.197, O4 1.370
O3: C2 1.197
O4: C2 1.370, C5 1.372
C5: O4 1.372, C6 1.336, H14 1.080
C6: C5 1.336, C7 1.496, C8 1.484
C7: C6 1.496, H15 1.085, H16 1.089, H17 1.089
C8: C6 1.484, C9 1.510, O10 1.217
C9: C8 1.510, H18 1.085, H19 1.090, H20 1.089
O10: C8 1.217

Double bonds: C2=O3, C5=C6, C8=O10

SMILES: CC(=O)O/C=C(\C)C(C)=O


Positions:
C1 0.597 -3.328 -1.295
O2 0.556 -1.987 -1.780
C3 0.768 -1.028 -0.863
C4 0.742 0.336 -1.507
N5 -0.333 1.131 -0.952
C6 -0.390 2.458 -1.227
C7 -1.493 3.217 -0.535
O8 0.396 2.991 -1.994
N9 0.959 -1.330 0.355
C10 1.216 -0.280 1.315
C11 0.048 -0.062 2.245
C12 -1.018 -1.044 2.412
O13 -1.234 0.149 1.637
H14 0.451 -3.954 -2.167
H15 1.555 -3.532 -0.823
H16 -0.195 -3.493 -0.567
H17 1.696 0.844 -1.349
H18 0.617 0.213 -2.579
H19 -0.898 0.743 -0.212
H20 -2.013 2.619 0.210
H21 -2.205 3.556 -1.286
H22 -1.063 4.099 -0.065
H23 2.061 -0.590 1.934
H24 1.481 0.681 0.862
H25 0.248 0.618 3.065
H26 -1.571 -1.077 3.339
H27 -0.976 -1.952 1.828

Bonds of each atom but hydrogen, with their lengths:
C1: O2 1.427, H14 1.083, H15 1.087, H16 1.088
O2: C1 1.427, C3 1.344
C3: O2 1.344, C4 1.509, N9 1.269
C4: C3 1.509, N5 1.448, H17 1.092, H18 1.086
N5: C4 1.448, C6 1.356, H19 1.009
C6: N5 1.356, C7 1.507, O8 1.221
C7: C6 1.507, H20 1.088, H21 1.089, H22 1.088
O8: C6 1.221
N9: C3 1.269, C10 1.446
C10: N9 1.446, C11 1.509, H23 1.092, H24 1.095
C11: C10 1.509, C12 1.459, O13 1.434, H25 1.084
C12: C11 1.459, O13 1.439, H26 1.080, H27 1.080
O13: C11 1.434, C12 1.439

Double bonds: C3=N9, C6=O8

SMILES: CO/C(CNC(C)=O)=N/C[C@@H]1CO1


Positions:
O1 -1.184 0.382 1.477
C2 -0.035 0.769 1.628
C3 1.066 0.570 0.700
C4 1.089 -0.118 -0.467
O5 2.287 -0.155 -1.098
C6 0.024 -0.832 -1.154
C7 -1.312 -1.057 -0.988
C8 -1.726 -1.859 -2.092
C9 -0.624 -2.069 -2.852
O10 0.453 -1.455 -2.305
C11 0.314 1.554 2.879
S12 0.453 3.323 2.499
H13 2.011 1.020 0.972
H14 2.197 -0.669 -1.907
H15 -1.900 -0.685 -0.173
H16 -2.716 -2.230 -2.290
H17 -0.444 -2.604 -3.765
H18 -0.450 1.384 3.630
H19 1.289 1.267 3.270
H20 -0.795 3.459 2.037

Bonds of each atom but hydrogen, with their lengths:
O1: C2 1.222
C2: O1 1.222, C3 1.454, C11 1.518
C3: C2 1.454, C4 1.355, H13 1.081
C4: C3 1.355, O5 1.355, C6 1.455
O5: C4 1.355, H14 0.963
C6: C4 1.455, C7 1.365, O10 1.377
C7: C6 1.365, C8 1.426, H15 1.072
C8: C7 1.426, C9 1.355, H16 1.076
C9: C8 1.355, O10 1.355, H17 1.073
O10: C6 1.377, C9 1.355
C11: C2 1.518, S12 1.815, H18 1.085, H19 1.089
S12: C11 1.815, H20 1.338

Double bonds: O1=C2, C3=C4
Aromatic bonds: C6:C7, C6:O10, C7:C8, C8:C9, C9:O10

SMILES: O=C(/C=C(/O)c1ccco1)CS


Positions:
O1 -2.254 -0.163 -2.574
C2 -2.565 -0.679 -1.534
O3 -3.838 -0.976 -1.213
C4 -1.616 -1.102 -0.442
C5 -0.239 -0.573 -0.651
C6 0.479 0.012 0.320
C7 1.818 0.491 0.047
C8 2.711 1.084 0.850
N9 2.513 1.381 2.253
O10 1.443 1.118 2.787
O11 3.468 1.891 2.825
H12 -4.382 -0.696 -1.960
H13 -1.614 -2.197 -0.449
H14 -2.024 -0.802 0.521
H15 0.176 -0.676 -1.647
H16 0.073 0.136 1.312
H17 2.163 0.354 -0.971
H18 3.688 1.396 0.525

Bonds of each atom but hydrogen, with their lengths:
O1: C2 1.202
C2: O1 1.202, O3 1.346, C4 1.507
O3: C2 1.346, H12 0.966
C4: C2 1.507, C5 1.490, H13 1.095, H14 1.088
C5: C4 1.490, C6 1.342, H15 1.084
C6: C5 1.342, C7 1.448, H16 1.079
C7: C6 1.448, C8 1.339, H17 1.084
C8: C7 1.339, N9 1.448, H18 1.076
N9: C8 1.448, O10 1.224, O11 1.224
O10: N9 1.224
O11: N9 1.224

Double bonds: O1=C2, C5=C6, C7=C8, N9=O10

SMILES: O=C(O)C/C=C/C=C\[N+](=O)[O-]